# Conformers, computed (gas phase, atoms numbered as in the SMILES, hydrogens last, machine-learned potential, ±0.4 kJ/mol)

## CC(=O)N[C@@H]1CC[C@H]([C@H](Nc2cc(C)cnn2)Sc2nc[nH]n2)C1

| conformer | shape | energy above the lowest (kJ/mol) |
| --- | --- | --- |
| 1 | C1-C2-N4-C5 180°; C2-N4-C5-C6 -176°; C7-C8-C9-N10 -173°; C8-C9-N10-C11 137°; C9-N10-C11-C12 167°; hydrogen bond N10-H···N20 2.15 Å | 0.00 |
| 2 | C1-C2-N4-C5 177°; C2-N4-C5-C6 -83°; C7-C8-C9-N10 -173°; C8-C9-N10-C11 156°; C9-N10-C11-C12 160°; hydrogen bond N10-H···N20 2.16 Å | 7.89 |
| 3 | C1-C2-N4-C5 -177°; C2-N4-C5-C6 64°; C7-C8-C9-N10 -62°; C8-C9-N10-C11 162°; C9-N10-C11-C12 160°; hydrogen bond N10-H···O3 2.04 Å | 8.21 |
| 4 | C1-C2-N4-C5 177°; C2-N4-C5-C6 180°; C7-C8-C9-N10 -70°; C8-C9-N10-C11 143°; C9-N10-C11-C12 156°; hydrogen bond N10-H···N20 2.16 Å | 9.62 |
| 5 | C1-C2-N4-C5 178°; C2-N4-C5-C6 56°; C7-C8-C9-N10 -180°; C8-C9-N10-C11 161°; C9-N10-C11-C12 161°; hydrogen bond N10-H···N20 2.19 Å | 13.19 |

## N#Cc1ccc([C@@H]2C[C@@H]2/C=C/S)cc1

| conformer | shape | energy above the lowest (kJ/mol) |
| --- | --- | --- |
| 1 | C5-C6-C7-C8 139°; C8-C9-C10-C11 149°; C10-C11-S12-H23 -2° | 0.00 |
| 2 | C5-C6-C7-C8 140°; C8-C9-C10-C11 146°; C10-C11-S12-H23 -145° | 0.65 |
| 3 | C5-C6-C7-C8 -166°; C8-C9-C10-C11 32°; C10-C11-S12-H23 1° | 1.08 |
| 4 | C5-C6-C7-C8 -26°; C8-C9-C10-C11 15°; C10-C11-S12-H23 -150° | 4.24 |

## N#Cc1ccc([C@@H]2C[C@@H]2/C=C\S)cc1

| conformer | shape | energy above the lowest (kJ/mol) |
| --- | --- | --- |
| 1 | C5-C6-C7-C8 141°; C8-C9-C10-C11 -176°; C10-C11-S12-H23 -174° | 0.00 |
| 2 | C5-C6-C7-C8 139°; C8-C9-C10-C11 -172°; C10-C11-S12-H23 6° | 1.99 |
| 3 | C5-C6-C7-C8 -163°; C8-C9-C10-C11 56°; C10-C11-S12-H23 178° | 2.12 |
| 4 | C5-C6-C7-C8 -161°; C8-C9-C10-C11 66°; C10-C11-S12-H23 1° | 2.23 |

## N#Cc1ccc([C@@H]2C[C@H]2/C=C\S)cc1

| conformer | shape | energy above the lowest (kJ/mol) |
| --- | --- | --- |
| 1 | C5-C6-C7-C8 30°; C8-C9-C10-C11 137°; C10-C11-S12-H23 2° | 0.00 |
| 2 | C5-C6-C7-C8 34°; C8-C9-C10-C11 -57°; C10-C11-S12-H23 179° | 5.03 |
| 3 | C5-C6-C7-C8 34°; C8-C9-C10-C11 -71°; C10-C11-S12-H23 2° | 5.07 |
| 4 | C5-C6-C7-C8 102°; C8-C9-C10-C11 -160°; C10-C11-S12-H23 163° | 5.39 |
| 5 | C5-C6-C7-C8 125°; C8-C9-C10-C11 -77°; C10-C11-S12-H23 4° | 9.52 |

## N#CCCSSCc1ccccc1

| conformer | shape | energy above the lowest (kJ/mol) |
| --- | --- | --- |
| 1 | C2-C3-C4-S5 176°; C3-C4-S5-S6 -55°; C4-S5-S6-C7 -85°; S5-S6-C7-C8 58°; S6-C7-C8-C9 -107° | 0.00 |
| 2 | C2-C3-C4-S5 62°; C3-C4-S5-S6 86°; C4-S5-S6-C7 -104°; S5-S6-C7-C8 69°; S6-C7-C8-C9 72° | 3.50 |
| 3 | C2-C3-C4-S5 65°; C3-C4-S5-S6 59°; C4-S5-S6-C7 88°; S5-S6-C7-C8 -61°; S6-C7-C8-C9 -72° | 3.86 |
| 4 | C2-C3-C4-S5 -179°; C3-C4-S5-S6 162°; C4-S5-S6-C7 -88°; S5-S6-C7-C8 58°; S6-C7-C8-C9 76° | 6.89 |
| 5 | C2-C3-C4-S5 -88°; C3-C4-S5-S6 62°; C4-S5-S6-C7 88°; S5-S6-C7-C8 -58°; S6-C7-C8-C9 105° | 8.59 |

## COC(Cc1ccc(N)cc1)(OC)OC(F)(F)F

| conformer | shape | energy above the lowest (kJ/mol) |
| --- | --- | --- |
| 1 | C1-O2-C3-C4 56°; O2-C3-C4-C5 166°; C3-C4-C5-C6 81°; C7-C8-N9-H26 -28°; O2-C3-O12-C13 -58° | 0.00 |
| 2 | C1-O2-C3-C4 -93°; O2-C3-C4-C5 58°; C3-C4-C5-C6 -95°; C7-C8-N9-H26 -27°; O2-C3-O12-C13 -42° | 3.00 |
| 3 | C1-O2-C3-C4 -174°; O2-C3-C4-C5 175°; C3-C4-C5-C6 86°; C7-C8-N9-H26 -156°; O2-C3-O12-C13 53° | 3.18 |
| 4 | C1-O2-C3-C4 73°; O2-C3-C4-C5 -65°; C3-C4-C5-C6 111°; C7-C8-N9-H26 -27°; O2-C3-O12-C13 -54° | 4.72 |
| 5 | C1-O2-C3-C4 -50°; O2-C3-C4-C5 -59°; C3-C4-C5-C6 -2°; C7-C8-N9-H26 156°; O2-C3-O12-C13 172° | 8.83 |